# Reaction enthalpies from bond strengths (computed, isolated molecules, 298.15 K, bond dissociation enthalpies in kJ/mol, ±2 kJ/mol)

O=CCC(=O)OCCl + hydrogen chloride (Cl) -> O=CCC(=O)Cl + OCCl: ΔH 46.2 kJ/mol
  broken: C-O in O=CCC(=O)OCCl 403.2, Cl-H in hydrogen chloride (Cl) 431.1
  formed: C-Cl in O=CCC(=O)Cl 348.1, O-H in OCCl 440.0

C=C(Cl)C=CC(N)=O + hydrogen ([H][H]) -> hydrogen chloride (Cl) + C=CC=CC(N)=O: ΔH -59.4 kJ/mol
  broken: Cl-C in C=C(Cl)C=CC(N)=O 349.7, H-H in hydrogen ([H][H]) 435.4
  formed: Cl-H in hydrogen chloride (Cl) 431.1, C-H in C=CC=CC(N)=O 413.4

CC(O)CO[N+](=O)[O-] + methane (C) -> ethane (CC) + O=[N+]([O-])OCCO: ΔH 29.8 kJ/mol
  broken: C-C in CC(O)CO[N+](=O)[O-] 358.3, C-H in methane (C) 438.0
  formed: C-C in ethane (CC) 376.5, C-H in O=[N+]([O-])OCCO 390.0

O=C(O)C(O)S + ammonia (N) -> NC(=O)C(O)S + water (O): ΔH -17.6 kJ/mol
  broken: C-O in O=C(O)C(O)S 459.7, N-H in ammonia (N) 448.6
  formed: C-N in NC(=O)C(O)S 429.5, O-H in water (O) 496.4